Conformers (computed, isolated molecules, atoms numbered as in the SMILES, hydrogens last, ±0.4 kJ/mol)

**COC(=O)[C@@H]1CS[C@@H](C(C)C)C1**

| conformer | shape | relative energy (kJ/mol) |
| --- | --- | --- |
| 1 | C1-O2-C3-O4 -1°; O2-C3-C5-C6 -53°; S7-C8-C9-C10 -59° | 0.0 |
| 2 | C1-O2-C3-O4 -2°; O2-C3-C5-C6 -53°; S7-C8-C9-C10 61° | 3.3 |
| 3 | C1-O2-C3-O4 1°; O2-C3-C5-C6 145°; S7-C8-C9-C10 -59° | 3.7 |
| 4 | C1-O2-C3-O4 -1°; O2-C3-C5-C6 -79°; S7-C8-C9-C10 -59° | 6.2 |
| 5 | C1-O2-C3-O4 -1°; O2-C3-C5-C6 -70°; S7-C8-C9-C10 -177° | 6.5 |

**COC(=O)[C@@H]1CS[C@H](C(C)C)C1**

| conformer | shape | relative energy (kJ/mol) |
| --- | --- | --- |
| 1 | C1-O2-C3-O4 1°; O2-C3-C5-C6 -152°; S7-C8-C9-C10 60° | 0.0 |
| 2 | C1-O2-C3-O4 -1°; O2-C3-C5-C6 -75°; S7-C8-C9-C10 -178° | 0.1 |
| 3 | C1-O2-C3-O4 1°; O2-C3-C5-C6 63°; S7-C8-C9-C10 -178° | 2.6 |
| 4 | C1-O2-C3-O4 -1°; O2-C3-C5-C6 -89°; S7-C8-C9-C10 63° | 3.7 |
| 5 | C1-O2-C3-O4 -1°; O2-C3-C5-C6 -69°; S7-C8-C9-C10 -66° | 5.0 |